Conformers of CS(=O)(=O)[C@H](C=O)CC(F)F (computed, isolated molecules, atoms numbered as in the SMILES, hydrogens last, ±0.1 kcal/mol)

conformer: shape, energy above the lowest (kcal/mol)
1: C1-S2-C5-C6 -67°; S2-C5-C6-O7 89°; S2-C5-C8-C9 -169°; C5-C8-C9-F10 60°, 0.00
2: C1-S2-C5-C6 67°; S2-C5-C6-O7 -118°; S2-C5-C8-C9 -167°; C5-C8-C9-F10 174°, 0.25
3: C1-S2-C5-C6 -69°; S2-C5-C6-O7 88°; S2-C5-C8-C9 -84°; C5-C8-C9-F10 -58°, 0.52
4: C1-S2-C5-C6 60°; S2-C5-C6-O7 -119°; S2-C5-C8-C9 -79°; C5-C8-C9-F10 -60°, 0.74
5: C1-S2-C5-C6 -65°; S2-C5-C6-O7 90°; S2-C5-C8-C9 -167°; C5-C8-C9-F10 -58°, 0.76

19
CS(=O)(=O)[C@H](C=O)CC(F)F conformer 1, 0.00 kcal/mol
C 0.582 -1.960 -1.778
S -0.143 -0.370 -1.554
O 0.611 0.583 -2.313
O -1.562 -0.475 -1.739
C 0.124 -0.012 0.190
C -0.708 -0.998 0.993
O -0.286 -2.076 1.325
C -0.269 1.443 0.416
C 0.171 1.930 1.771
F 1.522 1.844 1.885
F -0.356 1.140 2.748
H 1.651 -1.888 -1.602
H 0.382 -2.217 -2.816
H 0.115 -2.673 -1.106
H 1.182 -0.183 0.388
H -1.737 -0.681 1.221
H 0.194 2.075 -0.341
H -1.350 1.560 0.336
H -0.121 2.957 1.977

19
CS(=O)(=O)[C@H](C=O)CC(F)F conformer 2, 0.25 kcal/mol
C 2.064 -1.156 -0.093
S 1.422 0.174 -1.060
O 2.330 1.278 -0.960
O 1.037 -0.343 -2.336
C -0.074 0.671 -0.194
C 0.315 1.257 1.149
O -0.031 0.761 2.193
C -1.092 -0.454 -0.114
C -2.446 0.044 0.327
F -3.337 -0.974 0.246
F -2.873 1.024 -0.518
H 2.213 -0.825 0.932
H 3.018 -1.405 -0.551
H 1.389 -2.005 -0.147
H -0.428 1.482 -0.838
H 0.945 2.156 1.113
H -1.209 -0.914 -1.094
H -0.773 -1.209 0.603
H -2.470 0.440 1.340

19
CS(=O)(=O)[C@H](C=O)CC(F)F conformer 3, 0.52 kcal/mol
C 1.261 -1.494 -1.682
S -0.241 -0.896 -0.986
O -0.840 0.023 -1.909
O -1.001 -2.008 -0.492
C 0.288 0.043 0.454
C 0.815 -0.951 1.473
O 1.964 -1.313 1.492
C -0.901 0.834 0.996
C -1.120 2.147 0.285
F 0.012 2.903 0.376
F -2.105 2.827 0.924
H 1.847 -0.651 -2.035
H 1.802 -2.071 -0.937
H 0.958 -2.125 -2.515
H 1.105 0.694 0.140
H 0.075 -1.334 2.193
H -1.817 0.245 0.940
H -0.722 1.072 2.046
H -1.382 2.054 -0.765

19
CS(=O)(=O)[C@H](C=O)CC(F)F conformer 4, 0.74 kcal/mol
C 2.195 0.576 -0.099
S 0.707 1.185 0.631
O 0.985 1.509 1.998
O 0.146 2.164 -0.252
C -0.404 -0.227 0.657
C 0.240 -1.323 1.489
O 0.523 -2.401 1.034
C -0.845 -0.693 -0.722
C -1.948 0.154 -1.304
F -3.031 0.106 -0.478
F -2.328 -0.382 -2.492
H 2.597 -0.231 0.507
H 2.875 1.425 -0.093
H 2.008 0.255 -1.119
H -1.246 0.173 1.231
H 0.447 -1.058 2.536
H -0.014 -0.717 -1.425
H -1.218 -1.714 -0.641
H -1.689 1.197 -1.459